## Enthalpies of isomers, calculated (gas phase, 298.15 K)

### C9H10BNO (±2 kJ/mol)

isomer: relative enthalpy (kJ/mol)
N#Cc1ccc(BCCO)cc1: 0.0
COc1ccc(BCC#N)cc1: 5.8
N#Cc1ccc(CBCO)cc1: 9.5

### C9H14O2 (±0.9 kJ/mol)

C=C/C=C/CO[C@@H](C=C)OC: 0.0
C=C/C=C\CO[C@@H](C=C)OC: 7.2

### C15H23N5O (±1.3 kJ/mol)

CCCC(=O)N[C@@]1(C(C)C)C[C@H]2Nc3c(C)nnnc3[C@H]21: 0.0
CCCC(=O)N[C@@]1(C(C)C)C[C@@H]2Nc3c(C)nnnc3[C@@H]21: 9.9

### C7H14ClN (±0.8 kJ/mol)

CC(C)(C)C/N=C/CCl: 0.0
CC(C)(C)C/N=C\CCl: 18.4

### C16H15F (±3 kJ/mol)

Fc1cccc(/C=C/CCc2ccccc2)c1: 0.0
Fc1ccc(-c2cccc(C3CCC3)c2)cc1: 19.3
Cc1ccc([C@@H]2C[C@H]2c2ccc(F)cc2)cc1: 22.0
Fc1ccc(-c2cccc(CC3CC3)c2)cc1: 28.7

### C18H32ClOP (±1.3 kJ/mol)

C[P@@](CC=O)[C@@H]1CC[C@@]2(C)CCCC[C@H]2[C@H]1C(C)(C)CCl: 0.0
C[P@@](CC=O)[C@@H]1CC[C@]2(C)CCCC[C@@H]2[C@@H]1C(C)(C)CCl: 2.4
C[P@@](CC=O)[C@@H]1CC[C@]2(C)CCCC[C@H]2[C@H]1C(C)(C)CCl: 2.4
C[P@@](CC=O)[C@H]1CC[C@@]2(C)CCCC[C@H]2[C@@H]1C(C)(C)CCl: 6.9